# Conformers of CC(=O)O/C=C\CN(C)C (calculated, isolated molecules, atoms numbered as in the SMILES, hydrogens last, from a machine-learned potential, ±0.1 kcal/mol)

conformer,shape,energy above the lowest (kcal/mol)
1,C1-C2-O4-C5 -180°; C2-O4-C5-C6 179°; C5-C6-C7-N8 -126°; C6-C7-N8-C9 69°,0.00
2,C1-C2-O4-C5 180°; C2-O4-C5-C6 179°; C5-C6-C7-N8 102°; C6-C7-N8-C9 61°,0.94
3,C1-C2-O4-C5 179°; C2-O4-C5-C6 179°; C5-C6-C7-N8 99°; C6-C7-N8-C9 -176°,1.50
4,C1-C2-O4-C5 -179°; C2-O4-C5-C6 179°; C5-C6-C7-N8 -26°; C6-C7-N8-C9 -65°,3.31